Calculated positions (Å), molecules relaxed and distorted. Atoms in the order of the SMILES, hydrogens last

CO/C(C[SiH3])=N/CCCl

6.353 eV higher:
atom x y z
C1 2.088 0.820 -1.892
O2 1.407 1.157 -0.734
C3 0.545 0.651 0.038
C4 -0.138 1.047 1.161
Si5 0.911 0.108 2.659
N6 0.010 -0.560 -0.806
C7 -0.985 -1.212 -0.355
C8 -2.273 -0.952 -1.311
Cl9 -2.934 0.614 -1.123
H10 2.970 1.531 -2.010
H11 2.488 -0.080 -1.620
H12 1.256 0.805 -2.783
H13 0.135 2.106 1.395
H14 -1.063 0.953 1.250
H15 2.209 0.000 2.375
H16 0.309 0.873 3.973
H17 0.180 -1.388 2.775
H18 -0.683 -2.385 -0.520
H19 -1.323 -1.043 0.717
H20 -2.900 -1.694 -1.053
H21 -1.859 -1.220 -2.319

Relaxed:
atom x y z
C1 2.044 0.839 -1.818
O2 1.472 1.250 -0.578
C3 0.438 0.505 -0.136
C4 -0.031 1.013 1.193
Si5 0.821 0.133 2.620
N6 0.035 -0.488 -0.816
C7 -1.078 -1.279 -0.347
C8 -2.285 -1.076 -1.238
Cl9 -2.964 0.566 -1.041
H10 2.845 1.545 -2.011
H11 2.431 -0.174 -1.745
H12 1.301 0.874 -2.610
H13 0.206 2.075 1.253
H14 -1.109 0.905 1.287
H15 2.284 0.204 2.455
H16 0.433 0.773 3.891
H17 0.408 -1.284 2.650
H18 -0.798 -2.332 -0.426
H19 -1.361 -1.095 0.692
H20 -3.079 -1.774 -0.990
H21 -2.011 -1.177 -2.284

C#CCCOC(=O)/C=C\C

Relaxed:
atom x y z
C1 3.519 -1.122 -3.072
C2 2.568 -0.602 -2.546
C3 1.442 0.029 -1.864
C4 1.805 0.347 -0.419
O5 0.740 1.053 0.228
C6 -0.273 0.284 0.685
O7 -0.297 -0.916 0.551
C8 -1.280 1.136 1.348
C9 -2.443 0.708 1.856
C10 -2.995 -0.678 1.874
H11 4.347 -1.585 -3.548
H12 1.166 0.950 -2.376
H13 0.580 -0.637 -1.876
H14 2.024 -0.567 0.128
H15 2.657 1.019 -0.375
H16 -1.025 2.183 1.407
H17 -3.068 1.467 2.313
H18 -2.355 -1.381 1.355
H19 -3.987 -0.682 1.422
H20 -3.122 -1.007 2.907

0.885 eV higher:
atom x y z
C1 3.519 -1.122 -3.072
C2 2.472 -0.550 -2.494
C3 1.442 0.029 -1.864
C4 1.805 0.347 -0.419
O5 0.740 1.053 0.228
C6 -0.273 0.284 0.685
O7 -0.297 -0.916 0.551
C8 -1.280 1.136 1.348
C9 -2.443 0.708 1.856
C10 -2.995 -0.678 1.874
H11 4.347 -1.585 -3.548
H12 1.166 0.950 -2.376
H13 0.580 -0.637 -1.876
H14 2.024 -0.567 0.128
H15 2.657 1.019 -0.375
H16 -1.025 2.183 1.407
H17 -3.068 1.467 2.313
H18 -2.355 -1.381 1.355
H19 -3.987 -0.682 1.422
H20 -3.122 -1.007 2.907

NC(=O)/C=C\[C@@H](O)C1CCC1

Relaxed:
atom x y z
N1 0.390 -0.421 -4.247
C2 0.514 -0.682 -2.921
O3 0.188 -1.765 -2.452
C4 1.091 0.425 -2.122
C5 0.988 0.512 -0.791
C6 0.279 -0.471 0.116
O7 0.990 -1.692 0.208
C8 0.139 0.095 1.504
C9 -0.770 -0.643 2.507
C10 -1.265 0.734 3.005
C11 -0.752 1.347 1.682
H12 0.544 0.497 -4.615
H13 -0.050 -1.113 -4.824
H14 1.622 1.197 -2.667
H15 1.460 1.361 -0.307
H16 -0.722 -0.658 -0.290
H17 0.887 -2.101 -0.662
H18 1.132 0.258 1.931
H19 -0.296 -1.310 3.223
H20 -1.555 -1.188 1.982
H21 -0.678 1.083 3.853
H22 -2.322 0.842 3.236
H23 -1.539 1.369 0.926
H24 -0.271 2.322 1.722

5.001 eV higher:
atom x y z
N1 0.306 -0.313 -4.190
C2 0.482 -0.654 -2.870
O3 0.198 -1.616 -2.424
C4 1.016 0.520 -2.042
C5 0.932 0.459 -0.842
C6 0.309 -0.458 0.158
O7 0.913 -1.656 0.090
C8 0.213 0.183 1.479
C9 -0.853 -0.609 2.392
C10 -1.263 0.676 3.008
C11 -0.858 1.287 1.717
H12 0.541 0.446 -4.692
H13 0.031 -1.071 -4.872
H14 1.589 1.255 -2.588
H15 1.498 1.426 -0.202
H16 -0.760 -0.753 -0.264
H17 0.866 -2.108 -0.604
H18 1.273 0.335 2.034
H19 -0.281 -1.301 3.172
H20 -1.545 -1.151 1.920
H21 -0.697 1.060 3.938
H22 -2.333 0.841 3.154
H23 -1.588 1.330 1.070
H24 -0.329 2.311 1.710

CC(=O)O/C=C/c1cccc(Br)c1

Relaxed:
atom x y z
C1 2.877 3.823 0.012
C2 1.855 2.916 0.620
O3 1.318 3.059 1.682
O4 1.602 1.870 -0.218
C5 0.666 0.948 0.200
C6 0.352 -0.062 -0.611
C7 -0.625 -1.107 -0.302
C8 -1.190 -1.277 0.968
C9 -2.123 -2.277 1.197
C10 -2.514 -3.137 0.174
C11 -1.946 -2.971 -1.078
Br12 -2.451 -4.125 -2.486
C13 -1.011 -1.975 -1.326
H14 3.034 4.675 0.663
H15 2.537 4.152 -0.967
H16 3.809 3.279 -0.126
H17 0.248 1.139 1.176
H18 0.838 -0.110 -1.578
H19 -0.895 -0.634 1.785
H20 -2.551 -2.396 2.183
H21 -3.238 -3.920 0.347
H22 -0.590 -1.868 -2.316

0.536 eV higher:
atom x y z
C1 2.884 3.835 0.022
C2 1.869 2.902 0.601
O3 1.302 3.073 1.716
O4 1.597 1.828 -0.235
C5 0.632 0.967 0.215
C6 0.370 -0.054 -0.598
C7 -0.630 -1.093 -0.317
C8 -1.178 -1.319 0.949
C9 -2.133 -2.261 1.192
C10 -2.498 -3.154 0.199
C11 -1.962 -2.916 -1.080
Br12 -2.439 -4.127 -2.473
C13 -0.993 -1.996 -1.348
H14 3.011 4.690 0.683
H15 2.504 4.154 -0.927
H16 3.812 3.272 -0.162
H17 0.220 1.132 1.188
H18 0.845 -0.118 -1.597
H19 -0.905 -0.630 1.830
H20 -2.563 -2.417 2.185
H21 -3.241 -3.874 0.342
H22 -0.584 -1.904 -2.286

C=C/C=C(\CC)C(N)=O

Relaxed:
atom x y z
C1 2.837 1.304 -1.110
C2 1.949 0.444 -0.594
C3 0.668 0.872 -0.061
C4 -0.263 0.073 0.498
C5 -0.125 -1.406 0.704
C6 -0.935 -2.198 -0.321
C7 -1.544 0.652 1.013
N8 -1.968 1.818 0.435
O9 -2.164 0.124 1.918
H10 3.782 0.965 -1.508
H11 2.635 2.366 -1.143
H12 2.184 -0.611 -0.580
H13 0.479 1.939 -0.106
H14 -0.493 -1.632 1.704
H15 0.921 -1.699 0.664
H16 -1.988 -1.920 -0.276
H17 -0.863 -3.268 -0.128
H18 -0.576 -2.008 -1.332
H19 -2.881 2.131 0.712
H20 -1.658 2.053 -0.488

5.942 eV higher:
atom x y z
C1 2.809 1.287 -1.091
C2 1.966 0.230 -0.646
C3 0.693 0.928 0.059
C4 -0.314 0.007 0.611
C5 -0.166 -1.378 0.623
C6 -0.934 -2.300 -0.365
C7 -1.533 0.834 0.905
N8 -2.071 1.845 0.238
O9 -2.161 0.027 1.756
H10 3.795 1.155 -1.568
H11 2.506 2.388 -0.973
H12 2.270 -0.679 -0.652
H13 0.325 1.933 -0.097
H14 -0.558 -1.647 1.734
H15 1.164 -1.665 0.869
H16 -2.092 -1.902 -0.302
H17 -0.763 -3.319 -0.212
H18 -0.676 -2.077 -1.278
H19 -2.906 2.299 0.833
H20 -1.732 2.089 -0.544

C[S@@](=O)[C@@H](O)C(=O)CC1CCC1

Relaxed:
atom x y z
C1 -3.374 0.879 2.358
S2 -2.366 0.724 0.884
O3 -1.473 1.909 0.853
C4 -1.378 -0.708 1.547
O5 -2.249 -1.766 1.752
C6 -0.313 -1.072 0.523
O7 -0.492 -2.083 -0.127
C8 0.876 -0.174 0.380
C9 1.660 -0.422 -0.887
C10 2.803 0.555 -1.241
C11 2.383 0.429 -2.722
C12 1.001 -0.062 -2.237
H13 -2.722 1.155 3.186
H14 -3.883 -0.064 2.543
H15 -4.091 1.672 2.162
H16 -0.933 -0.355 2.481
H17 -2.056 -2.390 1.033
H18 1.495 -0.330 1.272
H19 0.523 0.861 0.441
H20 2.017 -1.452 -0.916
H21 2.586 1.553 -0.857
H22 3.818 0.278 -0.965
H23 2.418 1.323 -3.339
H24 2.931 -0.370 -3.219
H25 0.308 0.772 -2.114
H26 0.510 -0.860 -2.788

8.225 eV higher:
atom x y z
C1 -3.356 0.851 2.287
S2 -2.329 0.609 0.983
O3 -1.357 1.988 0.876
C4 -1.438 -0.572 1.542
O5 -2.286 -1.850 1.756
C6 -0.405 -1.084 0.587
O7 -0.503 -2.059 -0.110
C8 0.911 -0.266 0.414
C9 1.600 -0.296 -0.807
C10 2.836 0.469 -1.163
C11 2.543 0.565 -2.771
C12 1.074 -0.061 -2.255
H13 -2.716 1.090 3.208
H14 -3.993 -0.058 2.491
H15 -4.057 1.745 2.167
H16 -0.898 -0.406 2.446
H17 -2.134 -2.501 0.929
H18 1.482 -0.384 1.046
H19 0.420 0.915 0.489
H20 2.107 -1.416 -0.876
H21 2.568 1.425 -0.898
H22 3.854 0.267 -1.008
H23 2.447 1.216 -3.305
H24 2.967 -0.377 -3.248
H25 0.284 0.809 -2.197
H26 0.446 -0.955 -2.730

CC(=O)Cc1cc(C#N)on1

Relaxed:
atom x y z
C1 2.677 -0.062 -0.777
C2 1.722 -0.456 0.312
O3 1.597 -1.592 0.706
C4 0.859 0.655 0.902
C5 -0.523 0.546 0.349
C6 -1.444 -0.529 0.492
C7 -2.514 -0.110 -0.225
C8 -3.776 -0.710 -0.482
N9 -4.797 -1.218 -0.679
O10 -2.288 1.103 -0.766
N11 -1.014 1.506 -0.395
H12 2.146 0.494 -1.550
H13 3.151 -0.941 -1.199
H14 3.435 0.607 -0.366
H15 1.252 1.643 0.670
H16 0.831 0.517 1.982
H17 -1.314 -1.452 1.026

1.451 eV higher:
atom x y z
C1 2.672 -0.066 -0.743
C2 1.757 -0.394 0.343
O3 1.587 -1.569 0.751
C4 0.811 0.620 0.895
C5 -0.479 0.565 0.341
C6 -1.402 -0.597 0.467
C7 -2.509 -0.053 -0.177
C8 -3.823 -0.773 -0.396
N9 -4.774 -1.227 -0.670
O10 -2.253 1.036 -0.728
N11 -1.024 1.456 -0.414
H12 2.154 0.536 -1.518
H13 3.048 -0.963 -1.241
H14 3.485 0.617 -0.328
H15 1.284 1.622 0.673
H16 0.824 0.519 1.945
H17 -1.438 -1.453 1.059